## Conformers (calculated, isolated molecules, atoms numbered as in the SMILES, hydrogens last, ±0.4 kJ/mol)

### OCCC[C@H](Cl)OC(F)(F)F

conformer,shape,relative energy (kJ/mol)
1,H12-O1-C2-C3 -180°; O1-C2-C3-C4 -62°; C2-C3-C4-C5 175°; C3-C4-C5-Cl6 -176°; C4-C5-O7-C8 -144°,0.0
2,H12-O1-C2-C3 179°; O1-C2-C3-C4 61°; C2-C3-C4-C5 176°; C3-C4-C5-Cl6 63°; C4-C5-O7-C8 -145°,2.1
3,H12-O1-C2-C3 69°; O1-C2-C3-C4 50°; C2-C3-C4-C5 58°; C3-C4-C5-Cl6 -178°; C4-C5-O7-C8 -149°,2.3
4,H12-O1-C2-C3 -67°; O1-C2-C3-C4 -60°; C2-C3-C4-C5 175°; C3-C4-C5-Cl6 64°; C4-C5-O7-C8 -146°,2.5
5,H12-O1-C2-C3 69°; O1-C2-C3-C4 60°; C2-C3-C4-C5 179°; C3-C4-C5-Cl6 -175°; C4-C5-O7-C8 -145°,2.6

### C1CC[C@H]2CC[C@H]2OC1

conformer,shape,relative energy (kJ/mol)
1,differs in other angles,0.0
2,differs in other angles,6.4
3,differs in other angles,9.9
4,differs in other angles,14.3
5,differs in other angles,17.6

### C1CC[C@H]2CC[C@@H]2OC1

conformer,shape,relative energy (kJ/mol)
1,differs in other angles,0.0
2,differs in other angles,23.7

### CC(=O)Oc1ccncc1C1CC1

conformer,shape,relative energy (kJ/mol)
1,C1-C2-O4-C5 -174°; C2-O4-C5-C6 -119°; C9-C10-C11-C12 -48°,0.0
2,C1-C2-O4-C5 179°; C2-O4-C5-C6 -67°; C9-C10-C11-C12 -146°,6.5
3,C1-C2-O4-C5 13°; C2-O4-C5-C6 -108°; C9-C10-C11-C12 -52°,20.7

### NCC[C@H](N)c1ccc(Cl)cc1

conformer,shape,relative energy (kJ/mol)
1,H13-N1-C2-C3 -178°; N1-C2-C3-C4 66°; C2-C3-C4-N5 -74°; C3-C4-N5-H20 56°; C3-C4-C6-C7 -93°; hydrogen bond N5-H···N1 2.18 Å,0.0
2,H13-N1-C2-C3 -177°; N1-C2-C3-C4 -61°; C2-C3-C4-N5 73°; C3-C4-N5-H20 -179°; C3-C4-C6-C7 -90°; hydrogen bond N5-H···N1 2.21 Å,2.8
3,H13-N1-C2-C3 66°; N1-C2-C3-C4 -73°; C2-C3-C4-N5 62°; C3-C4-N5-H20 51°; C3-C4-C6-C7 -83°; hydrogen bond N1-H···N5 2.28 Å,3.2
4,H13-N1-C2-C3 -77°; N1-C2-C3-C4 62°; C2-C3-C4-N5 177°; C3-C4-N5-H20 56°; C3-C4-C6-C7 -110°,4.8
5,H13-N1-C2-C3 -67°; N1-C2-C3-C4 178°; C2-C3-C4-N5 -179°; C3-C4-N5-H20 59°; C3-C4-C6-C7 71°,6.2

### CC[C@H](OC(C)=O)C(C)C

conformer,shape,relative energy (kJ/mol)
1,C1-C2-C3-O4 -66°; C2-C3-O4-C5 124°; C3-O4-C5-C6 -180°; C2-C3-C8-C9 -177°,0.0
2,C1-C2-C3-O4 -65°; C2-C3-O4-C5 151°; C3-O4-C5-C6 -180°; C2-C3-C8-C9 56°,0.1
3,C1-C2-C3-O4 -59°; C2-C3-O4-C5 114°; C3-O4-C5-C6 180°; C2-C3-C8-C9 178°,0.3
4,C1-C2-C3-O4 -45°; C2-C3-O4-C5 -63°; C3-O4-C5-C6 179°; C2-C3-C8-C9 176°,9.1
5,C1-C2-C3-O4 -175°; C2-C3-O4-C5 152°; C3-O4-C5-C6 179°; C2-C3-C8-C9 43°,9.5